# Conformers, computed (gas phase, atoms numbered as in the SMILES, hydrogens last, from a machine-learned potential, ±0.1 kcal/mol)

## NCC(=O)/C=C/C(F)(F)F

{"conformer": "1", "shape": "H11-N1-C2-C3 58°; N1-C2-C3-O4 0°; C2-C3-C5-C6 -180°; C5-C6-C7-F8 121°", "delta_e_kcal_per_mol": 0.00}
{"conformer": "2", "shape": "H11-N1-C2-C3 57°; N1-C2-C3-O4 0°; C2-C3-C5-C6 0°; C5-C6-C7-F8 -1°", "delta_e_kcal_per_mol": 0.51}
{"conformer": "3", "shape": "H11-N1-C2-C3 164°; N1-C2-C3-O4 134°; C2-C3-C5-C6 180°; C5-C6-C7-F8 -1°", "delta_e_kcal_per_mol": 1.37}
{"conformer": "4", "shape": "H11-N1-C2-C3 149°; N1-C2-C3-O4 -13°; C2-C3-C5-C6 1°; C5-C6-C7-F8 1°", "delta_e_kcal_per_mol": 1.37}
{"conformer": "5", "shape": "H11-N1-C2-C3 67°; N1-C2-C3-O4 -123°; C2-C3-C5-C6 -5°; C5-C6-C7-F8 1°", "delta_e_kcal_per_mol": 2.24}

## NCC(=O)/C=C/C1CC1

{"conformer": "1", "shape": "H10-N1-C2-C3 57°; N1-C2-C3-O4 0°; C2-C3-C5-C6 -180°; C5-C6-C7-C8 -34°", "delta_e_kcal_per_mol": 0.00}
{"conformer": "2", "shape": "H10-N1-C2-C3 59°; N1-C2-C3-O4 3°; C2-C3-C5-C6 0°; C5-C6-C7-C8 74°", "delta_e_kcal_per_mol": 0.16}
{"conformer": "3", "shape": "H10-N1-C2-C3 -179°; N1-C2-C3-O4 115°; C2-C3-C5-C6 2°; C5-C6-C7-C8 146°", "delta_e_kcal_per_mol": 0.97}
{"conformer": "4", "shape": "H10-N1-C2-C3 169°; N1-C2-C3-O4 140°; C2-C3-C5-C6 -179°; C5-C6-C7-C8 32°", "delta_e_kcal_per_mol": 1.88}

## NCC(=O)/C=C\C1CC1

{"conformer": "1", "shape": "H10-N1-C2-C3 -57°; N1-C2-C3-O4 0°; C2-C3-C5-C6 -179°; C5-C6-C7-C8 146°", "delta_e_kcal_per_mol": 0.00}
{"conformer": "2", "shape": "H10-N1-C2-C3 -118°; N1-C2-C3-O4 3°; C2-C3-C5-C6 -180°; C5-C6-C7-C8 147°; hydrogen bond N1-H···O4 2.16 Å", "delta_e_kcal_per_mol": 0.64}
{"conformer": "3", "shape": "H10-N1-C2-C3 58°; N1-C2-C3-O4 1°; C2-C3-C5-C6 -2°; C5-C6-C7-C8 148°", "delta_e_kcal_per_mol": 2.25}
{"conformer": "4", "shape": "H10-N1-C2-C3 47°; N1-C2-C3-O4 -13°; C2-C3-C5-C6 -53°; C5-C6-C7-C8 -155°", "delta_e_kcal_per_mol": 4.01}

## NCC(=O)/C=C/CF

{"conformer": "1", "shape": "H9-N1-C2-C3 -58°; N1-C2-C3-O4 0°; C2-C3-C5-C6 -179°; C5-C6-C7-F8 0°", "delta_e_kcal_per_mol": 0.00}
{"conformer": "2", "shape": "H9-N1-C2-C3 24°; N1-C2-C3-O4 -11°; C2-C3-C5-C6 179°; C5-C6-C7-F8 1°", "delta_e_kcal_per_mol": 0.61}
{"conformer": "3", "shape": "H9-N1-C2-C3 -58°; N1-C2-C3-O4 -1°; C2-C3-C5-C6 1°; C5-C6-C7-F8 127°", "delta_e_kcal_per_mol": 1.29}
{"conformer": "4", "shape": "H9-N1-C2-C3 -57°; N1-C2-C3-O4 0°; C2-C3-C5-C6 174°; C5-C6-C7-F8 128°", "delta_e_kcal_per_mol": 1.43}
{"conformer": "5", "shape": "H9-N1-C2-C3 -145°; N1-C2-C3-O4 12°; C2-C3-C5-C6 1°; C5-C6-C7-F8 129°", "delta_e_kcal_per_mol": 2.09}

## NCC(=O)/C=C\CF

{"conformer": "1", "shape": "H9-N1-C2-C3 -57°; N1-C2-C3-O4 1°; C2-C3-C5-C6 -180°; C5-C6-C7-F8 -180°", "delta_e_kcal_per_mol": 0.00}
{"conformer": "2", "shape": "H9-N1-C2-C3 25°; N1-C2-C3-O4 -12°; C2-C3-C5-C6 -178°; C5-C6-C7-F8 177°", "delta_e_kcal_per_mol": 0.64}
{"conformer": "3", "shape": "H9-N1-C2-C3 -165°; N1-C2-C3-O4 -142°; C2-C3-C5-C6 179°; C5-C6-C7-F8 178°", "delta_e_kcal_per_mol": 1.76}

## NCC(=O)/C=C/c1ccc(F)cc1

{"conformer": "1", "shape": "H14-N1-C2-C3 -59°; N1-C2-C3-O4 0°; C2-C3-C5-C6 179°; C5-C6-C7-C8 4°", "delta_e_kcal_per_mol": 0.00}
{"conformer": "2", "shape": "H14-N1-C2-C3 -58°; N1-C2-C3-O4 -1°; C2-C3-C5-C6 -1°; C5-C6-C7-C8 177°", "delta_e_kcal_per_mol": 0.26}
{"conformer": "3", "shape": "H14-N1-C2-C3 -144°; N1-C2-C3-O4 13°; C2-C3-C5-C6 -178°; C5-C6-C7-C8 -177°", "delta_e_kcal_per_mol": 0.64}
{"conformer": "4", "shape": "H14-N1-C2-C3 -133°; N1-C2-C3-O4 8°; C2-C3-C5-C6 0°; C5-C6-C7-C8 7°; hydrogen bond N1-H···O4 2.13 Å", "delta_e_kcal_per_mol": 1.13}